## Computed acidities (isolated molecules, 298.15 K, from a machine-learned potential, ±0.5 kcal/mol)

### C#Cc1ccc(Br)o1

ion formed: atom, deprotonation enthalpy (kcal/mol)
[C-]#Cc1ccc(Br)o1: C, 363.9

### CNC1(NN)CC(S(=O)(=O)C[N+](=O)[O-])CC1(O)NN

CNC1(NN)CC(S(=O)(=O)[CH-][N+](=O)[O-])CC1(O)NN: C, 324.4
CNC1(NN)CC(S(=O)(=O)C[N+](=O)[O-])CC1([O-])NN: O, 331.3
C[N-]C1(NN)CC(S(=O)(=O)C[N+](=O)[O-])CC1(O)NN: N, 350.1
CNC1(NN)C[C-](S(=O)(=O)C[N+](=O)[O-])CC1(O)NN: C, 353.7
CNC1(NN)CC(S(=O)(=O)C[N+](=O)[O-])CC1(O)[N-]N: N, 359.1
CNC1([N-]N)CC(S(=O)(=O)C[N+](=O)[O-])CC1(O)NN: N, 363.1
CNC1(NN)CC(S(=O)(=O)C[N+](=O)[O-])CC1(O)N[NH-]: N, 368.4

### CCC(=O)C[N+](=O)[O-]

CCC(=O)[CH-][N+](=O)[O-]: C, 332.0
C[CH-]C(=O)C[N+](=O)[O-]: C, 351.0

### CS(=O)(=O)CC#CCC1CC1

CS(=O)(=O)[CH-]C#CCC1CC1: C, 351.3
[CH2-]S(=O)(=O)CC#CCC1CC1: C, 362.4

### COC(=O)C1NC1c1ccc(F)cc1

COC(=O)C1[N-]C1c1ccc(F)cc1: N, 368.4
COC(=O)[C-]1NC1c1ccc(F)cc1: C, 376.5

### C#CCC1C=CC(P(C)C)C=C1

[C-]#CCC1C=CC(P(C)C)C=C1: C, 376.0

### CSCOC(=O)C(N)C=O

CSCOC(=O)[C-](N)C=O: C, 333.0
CSCOC(=O)C([NH-])C=O: N, 368.8

### CC(=O)NC1CCC(c2cccs2)C1=O

CC(=O)NC1CC[C-](c2cccs2)C1=O: C, 335.3
CC(=O)N[C-]1CCC(c2cccs2)C1=O: C, 348.2
CC(=O)[N-]C1CCC(c2cccs2)C1=O: N, 350.0
[CH2-]C(=O)NC1CCC(c2cccs2)C1=O: C, 367.2

### C#CCOC(=O)C(O)CO

C#CCOC(=O)C([O-])CO: O, 356.7
C#CCOC(=O)C(O)C[O-]: O, 357.6
C#CCOC(=O)[C-](O)CO: C, 360.7
[C-]#CCOC(=O)C(O)CO: C, 365.7

### O=C1CC1Cc1ccccc1

O=C1[CH-]C1Cc1ccccc1: C, 360.4
O=C1C[C-]1Cc1ccccc1: C, 363.1

### NCCc1ccc(Cl)cc1

[NH-]CCc1ccc(Cl)cc1: N, 388.0

### CC(=O)NC1CCN(C#N)CC1

CC(=O)[N-]C1CCN(C#N)CC1: N, 348.4
[CH2-]C(=O)NC1CCN(C#N)CC1: C, 367.7